**Enthalpies of isomers (computed, gas phase, 298.15 K)**

**C14H9N7O2 (±1.4 kJ/mol)**

isomer: relative enthalpy (kJ/mol)
- CC(=O)Nc1cc2c(/N=C/C#Cc3ncno3)ncnc2cn1: 0
- CC(=O)Nc1cc2c(/N=C\C#Cc3ncno3)ncnc2cn1: 5

**C3H6Cl2O (±1.2 kJ/mol)**

- OC[C@H](Cl)CCl: 0
- CO[C@H](Cl)CCl: 33

**C13H18N4O4S (±4 kJ/mol)**

- NS(=O)(=O)[C@H]1CCC[C@H](Oc2ccc3[nH]nnc3c2)[C@H]1CO: 0
- CC(=O)N[C@H]1CC[C@H]2CSCC[C@]2(C(=O)Oc2nnon2)C1: 63
- O=C(C/C(=N\O)[C@H]1CCCN1/C=N/OCCO)c1cncs1: 267

**C4H4F2O (±1.4 kJ/mol)**

- CC(=C=O)C(F)F: 0
- O=C/C=C/C(F)F: 1
- O=C(/C=C/F)CF: 23
- O=C1C[C@H]1C(F)F: 84
- OC=C=CC(F)F: 100

**C8H12OS (±0.8 kJ/mol)**

- C=C/C=C/[C@H](OC=C)SC: 0
- C=C/C=C\[C@H](OC=C)SC: 9

**C11H15NO3 (±3 kJ/mol)**

- COc1ccc(C[C@H](CO)C(N)=O)cc1: 0
- COCN(C)C(=O)COc1ccccc1: 96

**C10H12N2O3 (±3 kJ/mol)**

- NCCNC(=O)c1cccc(C(=O)O)c1: 0
- N[C@H](C(=O)NCC(=O)O)c1ccccc1: 10
- CO[C@H](NC(=O)c1ccccc1)C(N)=O: 40
- CC(=O)N(C)Cc1ccc([N+](=O)[O-])cc1: 335

**C12H20BN7O4 (±1.4 kJ/mol)**

- C[C@]1([C@H](Oc2cn[nH]c2)B(O)O)C[C@@H](CNc2nnno2)CCN1: 0
- C[C@]1([C@@H](Oc2cn[nH]c2)B(O)O)C[C@@H](CNc2nnno2)CCN1: 10
- C[C@]1([C@@H](Oc2cn[nH]c2)B(O)O)C[C@H](CNc2nnno2)CCN1: 13
- C[C@]1([C@H](Oc2cn[nH]c2)B(O)O)C[C@H](CNc2nnno2)CCN1: 19